Computed enthalpies of isomers (isolated molecules, 298.15 K)

**C7H10N4O3 (±3 kJ/mol)**

| isomer | enthalpy above the lowest of these (kJ/mol) |
| --- | --- |
| OCc1ncnnc1O[C@@H]1CCNO1 | 213 |
| C[C@@](/C=N/O)(C/C=N/O)c1ncno1 | 329 |
| COc1nnc(NC(C)=O)nc1OC | 0 |
| CNc1ncn(/C(=N\O)C(=O)O)c1C | 66 |
| C[C@@H](CO)C(=O)c1ncnn1/C=N\O | 135 |

**C7H4F3NO2 (±1 kJ/mol)**

| isomer | enthalpy above the lowest of these (kJ/mol) |
| --- | --- |
| C=C/C=C(/OC(F)(F)F)C(=O)C#N | 7 |
| C=C/C=C(\OC(F)(F)F)C(=O)C#N | 0 |

**C10H19NO2 (±2 kJ/mol)**

| isomer | enthalpy above the lowest of these (kJ/mol) |
| --- | --- |
| CN(C)[C@@]12CCCCO[C@@H]1OCC2 | 154 |
| CC[C@@H]1C[C@H](C(N)=O)CC[C@H]1OC | 0 |

**C12H18F2N4O2S (±1.3 kJ/mol)**

| isomer | enthalpy above the lowest of these (kJ/mol) |
| --- | --- |
| CS[C@@H]1CCC[C@](CO)(N(C(=O)c2c[nH]nn2)C(F)F)C1 | 0 |
| CS[C@@H]1CCC[C@@](CO)(N(C(=O)c2c[nH]nn2)C(F)F)C1 | 9 |

**C9H15NO (±0.9 kJ/mol)**

| isomer | enthalpy above the lowest of these (kJ/mol) |
| --- | --- |
| C#CCC/N=C(\CCC)OC | 0 |
| C#CCC/N=C(/CCC)OC | 17 |

**C12H9F3O3 (±3 kJ/mol)**

| isomer | enthalpy above the lowest of these (kJ/mol) |
| --- | --- |
| O=CCOC(=O)/C=C/c1ccc(C(F)(F)F)cc1 | 51 |
| O=C[C@@H]1COC(=O)[C@H]1c1ccc(C(F)(F)F)cc1 | 5 |
| O=C[C@@H]1C(=O)OC[C@H]1c1ccc(C(F)(F)F)cc1 | 0 |
| COC(=O)C(=C=O)Cc1ccc(C(F)(F)F)cc1 | 40 |
| O=CC(=O)/C=C/[C@@H](O)c1ccc(C(F)(F)F)cc1 | 117 |
| O=C=C(CCC(=O)O)c1ccc(C(F)(F)F)cc1 | 4 |

**C6H11NO2 (±0.8 kJ/mol)**

| isomer | enthalpy above the lowest of these (kJ/mol) |
| --- | --- |
| CC(C)/C=N\C(=O)CO | 5 |
| CC(C)/C=N/C(=O)CO | 0 |

**C13H23NO2 (±1.1 kJ/mol)**

| isomer | enthalpy above the lowest of these (kJ/mol) |
| --- | --- |
| O=C[C@@H]1CCC[C@@H](COC2CCNCC2)C1 | 0 |
| O=C[C@@H]1CCC[C@H](COC2CCNCC2)C1 | 19 |